## Enthalpies of homolysis, calculated (gas phase, 298.15 K, ±0.6 kcal/mol)

### CS(=O)c1cccc(C=Cc2cccs2)c1

{"bond": "C-S", "radicals_formed": "methyl radical, [CH3] + O=[S]c1cccc(C=Cc2cccs2)c1", "enthalpy_of_homolysis_kcal_per_mol": 51.4}
{"bond": "C-S", "radicals_formed": "C[S]=O + [c]1cccc(C=Cc2cccs2)c1", "enthalpy_of_homolysis_kcal_per_mol": 66.2}
{"bond": "C-H", "radicals_formed": "[CH2]S(=O)c1cccc(C=Cc2cccs2)c1 + hydrogen atom, [H]", "enthalpy_of_homolysis_kcal_per_mol": 102.4}
{"bond": "C-H", "radicals_formed": "CS(=O)c1cccc(C=[C]c2cccs2)c1 + hydrogen atom, [H]", "enthalpy_of_homolysis_kcal_per_mol": 102.7}
{"bond": "C-H", "radicals_formed": "CS(=O)c1cccc([C]=Cc2cccs2)c1 + hydrogen atom, [H]", "enthalpy_of_homolysis_kcal_per_mol": 105.7}
{"bond": "C-H", "radicals_formed": "CS(=O)c1[c]c(C=Cc2cccs2)ccc1 + hydrogen atom, [H]", "enthalpy_of_homolysis_kcal_per_mol": 112.4}
{"bond": "C-H", "radicals_formed": "CS(=O)c1cc[c]c(C=Cc2cccs2)c1 + hydrogen atom, [H]", "enthalpy_of_homolysis_kcal_per_mol": 112.8}
{"bond": "C-H", "radicals_formed": "CS(=O)c1c[c]cc(C=Cc2cccs2)c1 + hydrogen atom, [H]", "enthalpy_of_homolysis_kcal_per_mol": 112.8}
{"bond": "C-H", "radicals_formed": "CS(=O)c1[c]ccc(C=Cc2cccs2)c1 + hydrogen atom, [H]", "enthalpy_of_homolysis_kcal_per_mol": 113.2}
{"bond": "C-H", "radicals_formed": "CS(=O)c1cccc(C=Cc2c[c]cs2)c1 + hydrogen atom, [H]", "enthalpy_of_homolysis_kcal_per_mol": 115.6}
{"bond": "C-H", "radicals_formed": "CS(=O)c1cccc(C=Cc2[c]ccs2)c1 + hydrogen atom, [H]", "enthalpy_of_homolysis_kcal_per_mol": 115.8}
{"bond": "C-H", "radicals_formed": "CS(=O)c1cccc(C=Cc2cc[c]s2)c1 + hydrogen atom, [H]", "enthalpy_of_homolysis_kcal_per_mol": 117.5}
{"bond": "C-C", "radicals_formed": "CS(=O)c1c[c]ccc1 + [CH]=Cc1cccs1", "enthalpy_of_homolysis_kcal_per_mol": 118.6}
{"bond": "C-C", "radicals_formed": "[CH]=Cc1cccc(S(C)=O)c1 + [c]1cccs1", "enthalpy_of_homolysis_kcal_per_mol": 123.8}

### C=CC1COC(OC(C)=O)C1

{"bond": "C-H", "radicals_formed": "C=C[C]1COC(OC(C)=O)C1 + hydrogen atom, [H]", "enthalpy_of_homolysis_kcal_per_mol": 83.0}
{"bond": "C-O", "radicals_formed": "C=CC1C[CH]OC1 + CC([O])=O", "enthalpy_of_homolysis_kcal_per_mol": 89.7}
{"bond": "C-C", "radicals_formed": "C=CC1COC(O[C]=O)C1 + methyl radical, [CH3]", "enthalpy_of_homolysis_kcal_per_mol": 92.2}
{"bond": "C-H", "radicals_formed": "C=CC1[CH]OC(OC(C)=O)C1 + hydrogen atom, [H]", "enthalpy_of_homolysis_kcal_per_mol": 94.7}
{"bond": "C-O", "radicals_formed": "C=CC1COC([O])C1 + acetyl radical, C[C]=O", "enthalpy_of_homolysis_kcal_per_mol": 97.0}
{"bond": "C-H", "radicals_formed": "C=CC1CO[C](OC(C)=O)C1 + hydrogen atom, [H]", "enthalpy_of_homolysis_kcal_per_mol": 98.1}
{"bond": "C-C", "radicals_formed": "vinyl radical, [CH]=C + CC(=O)OC1C[CH]CO1", "enthalpy_of_homolysis_kcal_per_mol": 98.6}
{"bond": "C-H", "radicals_formed": "C=CC1[CH]C(OC(C)=O)OC1 + hydrogen atom, [H]", "enthalpy_of_homolysis_kcal_per_mol": 99.0}
{"bond": "C-H", "radicals_formed": "[CH2]C(=O)OC1CC(C=C)CO1 + hydrogen atom, [H]", "enthalpy_of_homolysis_kcal_per_mol": 99.1}
{"bond": "C-H", "radicals_formed": "C=[C]C1COC(OC(C)=O)C1 + hydrogen atom, [H]", "enthalpy_of_homolysis_kcal_per_mol": 108.3}
{"bond": "C-H", "radicals_formed": "[CH]=CC1COC(OC(C)=O)C1 + hydrogen atom, [H]", "enthalpy_of_homolysis_kcal_per_mol": 111.4}

### CCC(NC(=O)c1ccccc1)c1ccccc1

{"bond": "C-C", "radicals_formed": "ethyl radical, [CH2]C + O=C(N[CH]c1ccccc1)c1ccccc1", "enthalpy_of_homolysis_kcal_per_mol": 71.9}
{"bond": "C-N", "radicals_formed": "CC[CH]c1ccccc1 + [NH]C(=O)c1ccccc1", "enthalpy_of_homolysis_kcal_per_mol": 83.3}
{"bond": "C-H", "radicals_formed": "CC[C](NC(=O)c1ccccc1)c1ccccc1 + hydrogen atom, [H]", "enthalpy_of_homolysis_kcal_per_mol": 85.1}
{"bond": "C-C", "radicals_formed": "methyl radical, [CH3] + [CH2]C(NC(=O)c1ccccc1)c1ccccc1", "enthalpy_of_homolysis_kcal_per_mol": 90.8}
{"bond": "C-C", "radicals_formed": "CC[CH]NC(=O)c1ccccc1 + phenyl radical, [c]1ccccc1", "enthalpy_of_homolysis_kcal_per_mol": 96.1}
{"bond": "C-N", "radicals_formed": "CCC([NH])c1ccccc1 + O=[C]c1ccccc1", "enthalpy_of_homolysis_kcal_per_mol": 96.7}
{"bond": "C-H", "radicals_formed": "C[CH]C(NC(=O)c1ccccc1)c1ccccc1 + hydrogen atom, [H]", "enthalpy_of_homolysis_kcal_per_mol": 99.7}
{"bond": "C-C", "radicals_formed": "CCC(N[C]=O)c1ccccc1 + phenyl radical, [c]1ccccc1", "enthalpy_of_homolysis_kcal_per_mol": 101.1}
{"bond": "C-H", "radicals_formed": "[CH2]CC(NC(=O)c1ccccc1)c1ccccc1 + hydrogen atom, [H]", "enthalpy_of_homolysis_kcal_per_mol": 101.7}
{"bond": "N-H", "radicals_formed": "CCC([N]C(=O)c1ccccc1)c1ccccc1 + hydrogen atom, [H]", "enthalpy_of_homolysis_kcal_per_mol": 105.6}
{"bond": "C-H", "radicals_formed": "CCC(NC(=O)c1[c]cccc1)c1ccccc1 + hydrogen atom, [H]", "enthalpy_of_homolysis_kcal_per_mol": 110.7}
{"bond": "C-H", "radicals_formed": "CCC(NC(=O)c1ccccc1)c1[c]cccc1 + hydrogen atom, [H]", "enthalpy_of_homolysis_kcal_per_mol": 112.0}
{"bond": "C-H", "radicals_formed": "CCC(NC(=O)c1c[c]ccc1)c1ccccc1 + hydrogen atom, [H]", "enthalpy_of_homolysis_kcal_per_mol": 112.7}
{"bond": "C-H", "radicals_formed": "CCC(NC(=O)c1ccccc1)c1c[c]ccc1 + hydrogen atom, [H]", "enthalpy_of_homolysis_kcal_per_mol": 112.7}
{"bond": "C-H", "radicals_formed": "CCC(NC(=O)c1cc[c]cc1)c1ccccc1 + hydrogen atom, [H]", "enthalpy_of_homolysis_kcal_per_mol": 112.8}
{"bond": "C-H", "radicals_formed": "CCC(NC(=O)c1ccccc1)c1cc[c]cc1 + hydrogen atom, [H]", "enthalpy_of_homolysis_kcal_per_mol": 112.9}

### O=Cc1cccc(C=CCC(F)(F)F)c1

{"bond": "C-C", "radicals_formed": "[CH2]C=Cc1cccc(C=O)c1 + F[C](F)F", "enthalpy_of_homolysis_kcal_per_mol": 81.8}
{"bond": "C-H", "radicals_formed": "O=Cc1cccc(C=C[CH]C(F)(F)F)c1 + hydrogen atom, [H]", "enthalpy_of_homolysis_kcal_per_mol": 85.4}
{"bond": "C-H", "radicals_formed": "O=[C]c1cccc(C=CCC(F)(F)F)c1 + hydrogen atom, [H]", "enthalpy_of_homolysis_kcal_per_mol": 91.1}
{"bond": "C-C", "radicals_formed": "formyl radical, [CH]=O + FC(F)(F)CC=Cc1c[c]ccc1", "enthalpy_of_homolysis_kcal_per_mol": 99.0}
{"bond": "C-C", "radicals_formed": "[CH]=Cc1cccc(C=O)c1 + [CH2]C(F)(F)F", "enthalpy_of_homolysis_kcal_per_mol": 103.6}
{"bond": "C-H", "radicals_formed": "O=Cc1cccc([C]=CCC(F)(F)F)c1 + hydrogen atom, [H]", "enthalpy_of_homolysis_kcal_per_mol": 104.8}
{"bond": "C-H", "radicals_formed": "O=Cc1cccc(C=[C]CC(F)(F)F)c1 + hydrogen atom, [H]", "enthalpy_of_homolysis_kcal_per_mol": 109.7}
{"bond": "C-H", "radicals_formed": "O=Cc1cc[c]c(C=CCC(F)(F)F)c1 + hydrogen atom, [H]", "enthalpy_of_homolysis_kcal_per_mol": 112.3}
{"bond": "C-H", "radicals_formed": "O=Cc1[c]c(C=CCC(F)(F)F)ccc1 + hydrogen atom, [H]", "enthalpy_of_homolysis_kcal_per_mol": 113.0}
{"bond": "C-H", "radicals_formed": "O=Cc1c[c]cc(C=CCC(F)(F)F)c1 + hydrogen atom, [H]", "enthalpy_of_homolysis_kcal_per_mol": 113.1}
{"bond": "C-H", "radicals_formed": "O=Cc1[c]ccc(C=CCC(F)(F)F)c1 + hydrogen atom, [H]", "enthalpy_of_homolysis_kcal_per_mol": 113.8}
{"bond": "C-C", "radicals_formed": "O=Cc1c[c]ccc1 + [CH]=CCC(F)(F)F", "enthalpy_of_homolysis_kcal_per_mol": 117.2}
{"bond": "C-F", "radicals_formed": "O=Cc1cccc(C=CC[C](F)F)c1 + fluorine atom, [F]", "enthalpy_of_homolysis_kcal_per_mol": 127.9}

### CC(=O)NCOC(=O)c1cccc(Br)c1

{"bond": "C-Br", "radicals_formed": "CC(=O)NCOC(=O)c1c[c]ccc1 + bromine atom, [Br]", "enthalpy_of_homolysis_kcal_per_mol": 81.8}
{"bond": "C-O", "radicals_formed": "[CH2]NC(C)=O + [O]C(=O)c1cccc(Br)c1", "enthalpy_of_homolysis_kcal_per_mol": 87.5}
{"bond": "C-C", "radicals_formed": "methyl radical, [CH3] + O=[C]NCOC(=O)c1cccc(Br)c1", "enthalpy_of_homolysis_kcal_per_mol": 89.5}
{"bond": "C-H", "radicals_formed": "CC(=O)N[CH]OC(=O)c1cccc(Br)c1 + hydrogen atom, [H]", "enthalpy_of_homolysis_kcal_per_mol": 98.3}
{"bond": "C-H", "radicals_formed": "[CH2]C(=O)NCOC(=O)c1cccc(Br)c1 + hydrogen atom, [H]", "enthalpy_of_homolysis_kcal_per_mol": 98.4}
{"bond": "C-N", "radicals_formed": "acetyl radical, C[C]=O + [NH]COC(=O)c1cccc(Br)c1", "enthalpy_of_homolysis_kcal_per_mol": 98.8}
{"bond": "C-N", "radicals_formed": "CC([NH])=O + [CH2]OC(=O)c1cccc(Br)c1", "enthalpy_of_homolysis_kcal_per_mol": 99.1}
{"bond": "C-O", "radicals_formed": "CC(=O)NC[O] + O=[C]c1cccc(Br)c1", "enthalpy_of_homolysis_kcal_per_mol": 101.9}
{"bond": "C-C", "radicals_formed": "CC(=O)NCO[C]=O + Brc1c[c]ccc1", "enthalpy_of_homolysis_kcal_per_mol": 108.0}
{"bond": "N-H", "radicals_formed": "CC(=O)[N]COC(=O)c1cccc(Br)c1 + hydrogen atom, [H]", "enthalpy_of_homolysis_kcal_per_mol": 110.9}
{"bond": "C-H", "radicals_formed": "CC(=O)NCOC(=O)c1c[c]cc(Br)c1 + hydrogen atom, [H]", "enthalpy_of_homolysis_kcal_per_mol": 113.2}
{"bond": "C-H", "radicals_formed": "CC(=O)NCOC(=O)c1cc[c]c(Br)c1 + hydrogen atom, [H]", "enthalpy_of_homolysis_kcal_per_mol": 114.2}
{"bond": "C-H", "radicals_formed": "CC(=O)NCOC(=O)c1[c]ccc(Br)c1 + hydrogen atom, [H]", "enthalpy_of_homolysis_kcal_per_mol": 114.7}
{"bond": "C-H", "radicals_formed": "CC(=O)NCOC(=O)c1[c]c(Br)ccc1 + hydrogen atom, [H]", "enthalpy_of_homolysis_kcal_per_mol": 115.4}

### CC(CO)c1ccncc1

{"bond": "C-C", "radicals_formed": "C[CH]c1ccncc1 + [CH2]O", "enthalpy_of_homolysis_kcal_per_mol": 74.8}
{"bond": "C-C", "radicals_formed": "methyl radical, [CH3] + OC[CH]c1ccncc1", "enthalpy_of_homolysis_kcal_per_mol": 79.8}
{"bond": "C-H", "radicals_formed": "C[C](CO)c1ccncc1 + hydrogen atom, [H]", "enthalpy_of_homolysis_kcal_per_mol": 89.0}
{"bond": "C-O", "radicals_formed": "[CH2]C(C)c1ccncc1 + hydroxyl radical, [OH]", "enthalpy_of_homolysis_kcal_per_mol": 95.1}
{"bond": "C-H", "radicals_formed": "CC([CH]O)c1ccncc1 + hydrogen atom, [H]", "enthalpy_of_homolysis_kcal_per_mol": 95.1}
{"bond": "C-H", "radicals_formed": "[CH2]C(CO)c1ccncc1 + hydrogen atom, [H]", "enthalpy_of_homolysis_kcal_per_mol": 101.5}
{"bond": "C-C", "radicals_formed": "C[CH]CO + [c]1ccncc1", "enthalpy_of_homolysis_kcal_per_mol": 102.0}
{"bond": "O-H", "radicals_formed": "CC(C[O])c1ccncc1 + hydrogen atom, [H]", "enthalpy_of_homolysis_kcal_per_mol": 105.5}
{"bond": "C-H", "radicals_formed": "CC(CO)c1c[c]ncc1 + hydrogen atom, [H]", "enthalpy_of_homolysis_kcal_per_mol": 107.3}
{"bond": "C-H", "radicals_formed": "CC(CO)c1[c]cncc1 + hydrogen atom, [H]", "enthalpy_of_homolysis_kcal_per_mol": 112.6}

### C=CC=Cn1cccc1

{"bond": "C-N", "radicals_formed": "[CH]=CC=C + C1=C[N]C=C1", "enthalpy_of_homolysis_kcal_per_mol": 95.0}
{"bond": "C-H", "radicals_formed": "C=[C]C=Cn1cccc1 + hydrogen atom, [H]", "enthalpy_of_homolysis_kcal_per_mol": 100.2}
{"bond": "C-H", "radicals_formed": "C=C[C]=Cn1cccc1 + hydrogen atom, [H]", "enthalpy_of_homolysis_kcal_per_mol": 104.5}
{"bond": "C-H", "radicals_formed": "C=CC=[C]n1cccc1 + hydrogen atom, [H]", "enthalpy_of_homolysis_kcal_per_mol": 109.9}
{"bond": "C-H", "radicals_formed": "[CH]=CC=Cn1cccc1 + hydrogen atom, [H]", "enthalpy_of_homolysis_kcal_per_mol": 111.9}
{"bond": "C-C", "radicals_formed": "vinyl radical, [CH]=C + [CH]=Cn1cccc1", "enthalpy_of_homolysis_kcal_per_mol": 117.8}
{"bond": "C-H", "radicals_formed": "C=CC=Cn1c[c]cc1 + hydrogen atom, [H]", "enthalpy_of_homolysis_kcal_per_mol": 119.7}
{"bond": "C-H", "radicals_formed": "C=CC=Cn1[c]ccc1 + hydrogen atom, [H]", "enthalpy_of_homolysis_kcal_per_mol": 119.7}